**Bonds broken and formed (computed, gas phase, 298.15 K, bond dissociation enthalpies in kJ/mol, ±2 kJ/mol)**

CCCC(O)CCO + chlorine, ClCl → OCCC(O)CCl + chloroethane, CCCl; broken C-C in CCCC(O)CCO 373.0, Cl-Cl in chlorine, ClCl 242.0; formed C-Cl in OCCC(O)CCl 363.5, C-Cl in chloroethane, CCCl 354.2; ΔH 615.0 - 717.7 = -102.7 kJ/mol